**Conformers, computed (isolated molecules, atoms numbered as in the SMILES, hydrogens last, from a machine-learned potential, ±0.004 eV)**

O/N=C(\C[SiH3])Cc1ccccc1:

| conformer | shape | relative energy (eV) |
| --- | --- | --- |
| 1 | H13-O1-N2-C3 180°; N2-C3-C4-Si5 -81°; N2-C3-C6-C7 117°; C3-C6-C7-C8 110° | 0.000 |
| 2 | H13-O1-N2-C3 180°; N2-C3-C4-Si5 88°; N2-C3-C6-C7 114°; C3-C6-C7-C8 115° | 0.018 |
| 3 | H13-O1-N2-C3 179°; N2-C3-C4-Si5 89°; N2-C3-C6-C7 115°; C3-C6-C7-C8 -66° | 0.018 |
| 4 | H13-O1-N2-C3 180°; N2-C3-C4-Si5 -88°; N2-C3-C6-C7 -117°; C3-C6-C7-C8 -119° | 0.018 |

NC/C=C/[C@@H]1C[C@H]1CCl:

| conformer | shape | relative energy (eV) |
| --- | --- | --- |
| 1 | H10-N1-C2-C3 -176°; N1-C2-C3-C4 -123°; C3-C4-C5-C6 -21°; C6-C7-C8-Cl9 151° | 0.000 |
| 2 | H10-N1-C2-C3 64°; N1-C2-C3-C4 118°; C3-C4-C5-C6 -20°; C6-C7-C8-Cl9 150° | 0.009 |
| 3 | H10-N1-C2-C3 175°; N1-C2-C3-C4 121°; C3-C4-C5-C6 97°; C6-C7-C8-Cl9 152° | 0.018 |
| 4 | H10-N1-C2-C3 -59°; N1-C2-C3-C4 -1°; C3-C4-C5-C6 100°; C6-C7-C8-Cl9 153° | 0.022 |
| 5 | H10-N1-C2-C3 175°; N1-C2-C3-C4 -7°; C3-C4-C5-C6 32°; C6-C7-C8-Cl9 -82° | 0.060 |